**Bonds broken and formed (calculated, gas phase, 298.15 K, bond dissociation enthalpies in kcal/mol, from a machine-learned potential, ±0.5 kcal/mol)**

Clc1ccc(CCBr)cc1 + [H][H] (hydrogen) -> Cl (hydrogen chloride) + BrCCc1ccccc1; broken Cl-C in Clc1ccc(CCBr)cc1 97.0, H-H in [H][H] (hydrogen) 104.1; formed Cl-H in Cl (hydrogen chloride) 103.0, C-H in BrCCc1ccccc1 113.0; ΔH 201.1 - 216.0 = -14.9 kcal/mol